## Computed geometry (isolated molecules, Å, at the energy minimum)

### C=C[C@@H](O/C=C/C#N)P(C)C, C8H12NOP

Rotational constants (GHz): 1.661, 0.493, 0.425

23
C=C[C@@H](O/C=C/C#N)P(C)C
H -0.068 0.484 3.704
H -2.441 0.333 -1.523
H 1.691 -1.861 -1.828
C 0.259 -0.225 0.312
H 2.047 2.316 0.248
H 0.071 -1.296 0.438
H 1.113 -0.318 -2.494
C 0.030 0.502 1.600
H 2.852 -0.674 -2.412
O -0.606 0.280 -0.721
H -0.117 1.572 1.515
C -3.898 -1.122 0.089
C -2.511 -0.837 0.238
C -1.897 -0.074 -0.681
C 1.895 -0.794 -1.905
H -2.012 -1.231 1.108
H 1.247 1.993 -1.309
N -5.026 -1.366 -0.016
C 2.074 1.712 -0.658
H 0.195 -1.155 2.892
H 3.015 1.918 -1.166
C 0.049 -0.087 2.794
P 2.036 -0.070 -0.225

### C=C[C@@H](O/C=C\C#N)P(C)C, C8H12NOP

Rotational constants (GHz): 1.230, 0.658, 0.537

23
C=C[C@@H](O/C=C\C#N)P(C)C
H -1.640 2.363 -1.051
H 1.422 0.601 3.662
C -2.245 1.245 0.621
P 0.024 0.027 -2.119
H 0.727 1.770 -0.617
H -0.924 -2.162 -2.428
C 1.035 -1.351 2.825
C -0.031 0.983 -0.520
C 0.735 0.754 1.687
C 1.714 -0.670 -1.966
H -2.008 -1.138 -1.488
H -0.598 -1.884 -0.703
H 1.875 -1.368 -2.787
O 0.329 0.131 0.574
H 0.767 1.837 1.661
C 1.089 0.071 2.785
H -3.213 1.719 0.689
H -2.008 0.476 1.343
C -0.968 -1.431 -1.622
C -1.380 1.599 -0.328
H 2.450 0.127 -2.059
N 0.993 -2.509 2.862
H 1.855 -1.191 -1.020

### OC/C=C/C=N/C1CC1, C7H11NO

Rotational constants (GHz): 8.631, 0.459, 0.454

20
OC/C=C/C=N/C1CC1
C -1.278 -0.610 3.494
H -0.694 -0.347 4.374
C -0.395 -0.738 2.297
C 0.329 -0.157 0.028
H -2.398 -2.132 3.047
H 0.385 -1.490 2.351
C 1.441 1.546 -2.912
N 0.175 0.567 -1.011
H 1.806 -0.440 -1.975
H -0.559 0.813 -3.513
H 2.444 1.579 -3.308
O -1.908 -1.843 3.820
H -2.016 0.180 3.330
C 0.484 0.540 -3.475
H 0.829 -0.117 -4.257
H 1.112 -0.922 0.089
C 1.059 0.339 -2.098
H -1.314 0.748 1.109
H 1.035 2.488 -2.577
C -0.536 -0.004 1.187

### OC/C=C/C=N\C1CC1, C7H11NO

Rotational constants (GHz): 4.057, 0.625, 0.569

20
OC/C=C/C=N\C1CC1
H -1.141 1.058 1.778
H 0.937 3.459 -1.233
C -0.154 -0.628 0.855
N -0.494 1.664 -0.023
C 0.072 -2.858 1.994
H -0.329 1.625 -3.395
C -0.357 2.135 -2.445
C -0.354 -1.426 1.910
C 0.938 2.557 -1.825
H 0.367 -1.017 -0.007
H 1.855 2.336 -2.348
H -0.097 -3.395 0.141
C 0.175 1.394 -1.246
H -0.772 -3.463 2.342
H -1.220 2.756 -2.266
C -0.618 0.759 0.872
O 0.607 -3.374 0.794
H -0.860 -1.031 2.787
H 0.859 -2.960 2.742
H 0.585 0.409 -1.426

### OC/C=C\C=N\C1CC1, C7H11NO

Rotational constants (GHz): 2.923, 0.994, 0.814

20
OC/C=C\C=N\C1CC1
C 0.996 2.268 -0.129
N -0.244 -0.406 -0.151
H 1.281 -2.346 0.755
H -0.036 -3.596 0.955
H -1.180 -2.090 2.631
C 0.250 -2.557 0.993
C 0.308 2.224 -1.468
C -0.760 -1.546 0.523
C -0.538 1.263 -1.872
O 2.004 1.285 0.004
H -1.888 -0.379 -1.391
H 1.483 3.232 0.001
H 0.512 3.031 -2.161
C -0.941 0.088 -1.102
C -0.428 -1.664 1.986
H 0.150 -0.856 2.407
H -1.726 -1.912 0.192
H -0.999 1.353 -2.848
H 0.246 2.157 0.660
H 1.511 0.450 0.017

### CC(C)c1cccc(C(=O)NCCl)c1, C11H14ClNO

Rotational constants (GHz): 0.981, 0.299, 0.255

28
CC(C)c1cccc(C(=O)NCCl)c1
C -2.031 -0.920 -1.133
O 3.233 0.433 1.707
H -1.978 1.234 -1.396
C 3.029 2.934 0.626
H 0.166 0.634 -0.760
H 1.780 -1.347 2.668
C -2.696 0.455 -1.138
H -0.999 -2.235 -2.522
H -0.121 -2.959 2.611
H -1.862 -2.744 0.876
H 1.149 2.180 0.165
H -3.497 0.488 -1.876
H -0.674 -0.522 -2.776
H -2.223 -1.202 -3.272
N 2.079 1.903 0.426
C 2.223 0.702 1.089
C -1.447 -1.243 -2.507
C 0.091 -0.135 -0.001
C -1.038 -2.042 0.901
Cl 2.634 3.974 2.051
H 3.996 2.492 0.827
H -3.117 0.694 -0.162
H 3.059 3.603 -0.225
C 1.003 -1.272 1.921
C -0.978 -1.031 -0.055
C 1.073 -0.243 0.982
C -0.055 -2.166 1.880
H -2.797 -1.665 -0.906